## Computed bond lengths and angles (isolated molecules, atoms numbered as in the SMILES, hydrogens last)

### Cc1ccc(COCc2cccs2)cc1

| bond | length (Å) |
| --- | --- |
| C1-C2 | 1.503 |
| C2:C3 | 1.397 |
| C3:C4 | 1.387 |
| C4:C5 | 1.395 |
| C5-C6 | 1.506 |
| C6-O7 | 1.420 |
| O7-C8 | 1.419 |
| C8-C9 | 1.496 |
| C9:C10 | 1.368 |
| C10:C11 | 1.422 |
| C11:C12 | 1.366 |
| C12:S13 | 1.712 |
| C5:C14 | 1.390 |
| C14:C15 | 1.393 |
| C15:C2 | 1.392 |
| S13:C9 | 1.720 |

| angle | value (degrees) |
| --- | --- |
| C1-C2-C3 | 120.7 |
| C1-C2-C15 | 121.1 |
| C3-C2-C15 | 118.2 |
| C2-C3-C4 | 121.1 |
| C3-C4-C5 | 120.5 |
| C4-C5-C6 | 120.3 |
| C4-C5-C14 | 118.6 |
| C6-C5-C14 | 121.0 |
| C5-C6-O7 | 113.1 |
| C6-O7-C8 | 113.5 |
| O7-C8-C9 | 113.5 |
| C8-C9-C10 | 127.5 |
| C8-C9-S13 | 121.6 |
| C10-C9-S13 | 110.9 |

### ClCCOC[C@@H]1CO1

| bond | length (Å) |
| --- | --- |
| Cl1-C2 | 1.781 |
| C2-C3 | 1.509 |
| C3-O4 | 1.416 |
| O4-C5 | 1.411 |
| C5-C6 | 1.499 |
| C6-C7 | 1.461 |
| C7-O8 | 1.428 |
| O8-C6 | 1.433 |

| angle | value (degrees) |
| --- | --- |
| Cl1-C2-C3 | 109.4 |
| C2-C3-O4 | 106.3 |
| C3-O4-C5 | 112.9 |
| O4-C5-C6 | 112.9 |
| C5-C6-C7 | 120.5 |
| C5-C6-O8 | 116.4 |
| C7-C6-O8 | 59.1 |
| C6-C7-O8 | 59.4 |
| C7-O8-C6 | 61.4 |

### ClCOCCl

| bond | length (Å) |
| --- | --- |
| Cl1-C2 | 1.796 |
| C2-O3 | 1.387 |
| O3-C4 | 1.387 |
| C4-Cl5 | 1.796 |

| angle | value (degrees) |
| --- | --- |
| Cl1-C2-O3 | 112.4 |
| C2-O3-C4 | 115.2 |
| O3-C4-Cl5 | 112.4 |

### ClCOCc1ccncc1

| bond | length (Å) |
| --- | --- |
| Cl1-C2 | 1.807 |
| C2-O3 | 1.376 |
| O3-C4 | 1.425 |
| C4-C5 | 1.505 |
| C5:C6 | 1.393 |
| C6:C7 | 1.387 |
| C7:N8 | 1.338 |
| N8:C9 | 1.333 |
| C9:C10 | 1.392 |
| C10:C5 | 1.388 |

| angle | value (degrees) |
| --- | --- |
| Cl1-C2-O3 | 112.5 |
| C2-O3-C4 | 114.0 |
| O3-C4-C5 | 112.5 |
| C4-C5-C6 | 120.8 |
| C4-C5-C10 | 121.5 |
| C6-C5-C10 | 117.7 |
| C5-C6-C7 | 118.9 |
| C6-C7-N8 | 123.8 |
| C7-N8-C9 | 116.8 |
| N8-C9-C10 | 123.7 |
| C9-C10-C5 | 119.0 |

### Clc1ccc(COCBr)cc1

| bond | length (Å) |
| --- | --- |
| Cl1-C2 | 1.730 |
| C2:C3 | 1.387 |
| C3:C4 | 1.391 |
| C4:C5 | 1.392 |
| C5-C6 | 1.502 |
| C6-O7 | 1.432 |
| O7-C8 | 1.367 |
| C8-Br9 | 1.986 |
| C5:C10 | 1.395 |
| C10:C11 | 1.387 |
| C11:C2 | 1.391 |

| angle | value (degrees) |
| --- | --- |
| Cl1-C2-C3 | 119.4 |
| Cl1-C2-C11 | 119.3 |
| C3-C2-C11 | 121.3 |
| C2-C3-C4 | 119.0 |
| C3-C4-C5 | 120.9 |
| C4-C5-C6 | 120.7 |
| C4-C5-C10 | 119.1 |
| C6-C5-C10 | 120.3 |
| C5-C6-O7 | 113.0 |
| C6-O7-C8 | 114.9 |
| O7-C8-Br9 | 113.0 |
| C5-C10-C11 | 120.8 |
| C10-C11-C2 | 119.0 |

### FC(F)(F)COCC1CCC1

| bond | length (Å) |
| --- | --- |
| F1-C2 | 1.332 |
| C2-F3 | 1.340 |
| C2-F4 | 1.333 |
| C2-C5 | 1.509 |
| C5-O6 | 1.393 |
| O6-C7 | 1.418 |
| C7-C8 | 1.506 |
| C8-C9 | 1.545 |
| C9-C10 | 1.545 |
| C10-C11 | 1.545 |
| C11-C8 | 1.546 |

| angle | value (degrees) |
| --- | --- |
| F1-C2-F3 | 107.7 |
| F1-C2-F4 | 107.7 |
| F1-C2-C5 | 112.2 |
| F3-C2-F4 | 107.7 |
| F3-C2-C5 | 109.4 |
| F4-C2-C5 | 112.0 |
| C2-C5-O6 | 108.2 |
| C5-O6-C7 | 111.9 |
| O6-C7-C8 | 109.0 |
| C7-C8-C9 | 118.8 |
| C7-C8-C11 | 119.2 |
| C9-C8-C11 | 88.4 |
| C8-C9-C10 | 88.2 |
| C9-C10-C11 | 88.5 |